Calculated reaction thermochemistry (isolated molecules, 298.15 K, from a machine-learned potential, ±0.03 eV)

| reaction | heat of reaction (eV) |
| --- | --- |
| CC1CCCC(C)C1 + methyl formate (COC=O) -> COC(=O)C1CCCC(C)C1 + methane (C) | -0.387 |
| CC1CCCC(C(=O)O)C1 + methanol (CO) -> COC(=O)C1CCCC(C)C1 + water (O) | -0.212 |
| COC(=O)C1(Cl)CCCC(C)C1 + hydrogen chloride (Cl) -> COC(=O)C1CCCC(C)C1 + chlorine (ClCl) | 1.263 |
| COC(=O)C1CCCC(C)(Cl)C1 + hydrogen chloride (Cl) -> COC(=O)C1CCCC(C)C1 + chlorine (ClCl) | 1.425 |
| COC(=O)C1CCCC(Cc2cccc([N+](=O)[O-])c2)C1 + water (O) -> COC(=O)C1CCCC(Cc2ccccc2)C1 + nitric acid (O[N+](=O)[O-]) | 1.300 |
| COC(=O)C1CCCC(Cc2ccccc2Cl)C1 + hydrogen chloride (Cl) -> COC(=O)C1CCCC(Cc2ccccc2)C1 + chlorine (ClCl) | 1.304 |
| COC(=O)C1CCCC(Cc2cccc(Cl)c2)C1 + hydrogen chloride (Cl) -> COC(=O)C1CCCC(Cc2ccccc2)C1 + chlorine (ClCl) | 1.287 |
| CC1CCCC(Cc2ccccc2)C1 + methyl formate (COC=O) -> COC(=O)C1CCCC(Cc2ccccc2)C1 + methane (C) | -0.386 |
| COC(=O)C1CCC(Cl)C(Cc2ccccc2)C1 + hydrogen chloride (Cl) -> COC(=O)C1CCCC(Cc2ccccc2)C1 + chlorine (ClCl) | 1.400 |
| methanol (CO) + O=C(O)C1CCCC(Cc2ccccc2)C1 -> COC(=O)C1CCCC(Cc2ccccc2)C1 + water (O) | -0.213 |
| COC(=O)C1CCCC(Cc2ccc([N+](=O)[O-])cc2)C1 + water (O) -> COC(=O)C1CCCC(Cc2ccccc2)C1 + nitric acid (O[N+](=O)[O-]) | 1.350 |
| COC(=O)C1CCCC(C)C1 + toluene (Cc1ccccc1) -> COC(=O)C1CCCC(Cc2ccccc2)C1 + methane (C) | -0.143 |
| COC(=O)C1CCCC(Cl)(Cl)C1 + hydrogen chloride (Cl) -> COC(=O)C1CCCC(Cl)C1 + chlorine (ClCl) | 1.256 |
| COC(=O)C1C=CCCC1 + hydrogen chloride (Cl) -> COC(=O)C1CCCC(Cl)C1 | -0.727 |
| COC(=O)C1CC=CCC1 + hydrogen chloride (Cl) -> COC(=O)C1CCCC(Cl)C1 | -0.703 |
| COC(=O)C1CCCC(Cl)C1Cl + hydrogen chloride (Cl) -> COC(=O)C1CCCC(Cl)C1 + chlorine (ClCl) | 1.262 |
| COC(=O)C1CCCC(O)C1 + hydrogen chloride (Cl) -> COC(=O)C1CCCC(Cl)C1 + water (O) | -0.241 |
| CC1CCCC(Cl)C1 + methyl formate (COC=O) -> COC(=O)C1CCCC(Cl)C1 + methane (C) | -0.366 |
| methanol (CO) + O=C(O)C1CCCC(Cl)C1 -> COC(=O)C1CCCC(Cl)C1 + water (O) | -0.215 |
| CC1CCCC(F)C1 + methyl formate (COC=O) -> COC(=O)C1CCCC(F)C1 + methane (C) | -0.383 |
| COC(=O)C1CC(F)CC(Cl)C1 + hydrogen chloride (Cl) -> COC(=O)C1CCCC(F)C1 + chlorine (ClCl) | 1.350 |
| O=C(OCCl)C1CCCC(F)C1 + hydrogen chloride (Cl) -> COC(=O)C1CCCC(F)C1 + chlorine (ClCl) | 1.230 |
| methanol (CO) + O=C(O)C1CCCC(F)C1 -> COC(=O)C1CCCC(F)C1 + water (O) | -0.213 |
| methanol (CO) + O=C(O)C1CCCC(O)C1 -> COC(=O)C1CCCC(O)C1 + water (O) | -0.223 |
| COC(=O)C1CC(O)CCC1Cl + hydrogen chloride (Cl) -> COC(=O)C1CCCC(O)C1 + chlorine (ClCl) | 1.351 |
| COC(=O)C1CC=CCC1 + water (O) -> COC(=O)C1CCCC(O)C1 | -0.462 |
| COC(=O)C1C=CCCC1 + water (O) -> COC(=O)C1CCCC(O)C1 | -0.486 |
| CC1CCCC(O)C1 + methyl formate (COC=O) -> COC(=O)C1CCCC(O)C1 + methane (C) | -0.386 |
| O=C(OCCl)C1CCCC(O)C1 + hydrogen chloride (Cl) -> COC(=O)C1CCCC(O)C1 + chlorine (ClCl) | 1.191 |
| COC(=O)C1CCCC(=O)C1 + hydrogen ([H][H]) -> COC(=O)C1CCCC(O)C1 | -0.666 |
| COC(=O)C1CCCC(Cl)(OC)C1 + hydrogen chloride (Cl) -> COC(=O)C1CCCC(OC)C1 + chlorine (ClCl) | 1.555 |
| COC1CCCC(C)C1 + methyl formate (COC=O) -> COC(=O)C1CCCC(OC)C1 + methane (C) | -0.389 |
| methanol (CO) + COC1CCCC(C(=O)O)C1 -> COC(=O)C1CCCC(OC)C1 + water (O) | -0.209 |
| COC(=O)C1CCC(Cl)C(OC)C1 + hydrogen chloride (Cl) -> COC(=O)C1CCCC(OC)C1 + chlorine (ClCl) | 1.345 |
| COC(=O)C1CCCC(O)C1 + O=NO -> COC(=O)C1CCCC(ON=O)C1 + water (O) | -0.235 |
| CC1CCCC(ON=O)C1 + methyl formate (COC=O) -> COC(=O)C1CCCC(ON=O)C1 + methane (C) | -0.366 |
| COC(=O)C1(Cl)CCCC(ON=O)C1 + hydrogen chloride (Cl) -> COC(=O)C1CCCC(ON=O)C1 + chlorine (ClCl) | 1.234 |
| O=NOC1CCCC(C(=O)OCCl)C1 + hydrogen chloride (Cl) -> COC(=O)C1CCCC(ON=O)C1 + chlorine (ClCl) | 1.157 |
| methanol (CO) + O=NOC1CCCC(C(=O)O)C1 -> COC(=O)C1CCCC(ON=O)C1 + water (O) | -0.216 |
| COC(=O)C1CCCC(O)C1 + CS(=O)(=O)O -> COC(=O)C1CCCC(OS(C)(=O)=O)C1 + water (O) | -0.239 |
| COC(=O)C1(Cl)CCCC(OS(C)(=O)=O)C1 + hydrogen chloride (Cl) -> COC(=O)C1CCCC(OS(C)(=O)=O)C1 + chlorine (ClCl) | 1.182 |
| COC(=O)C1CCCC(Cl)(OS(C)(=O)=O)C1 + hydrogen chloride (Cl) -> COC(=O)C1CCCC(OS(C)(=O)=O)C1 + chlorine (ClCl) | 1.258 |
| methanol (CO) + CS(=O)(=O)OC1CCCC(C(=O)O)C1 -> COC(=O)C1CCCC(OS(C)(=O)=O)C1 + water (O) | -0.225 |
| COC(=O)C1CCCC(N)C1 + CS(=O)(=O)O -> COC(=O)C1CCCC(OS(C)(=O)=O)C1 + ammonia (N) | -0.151 |
| CC1CCCC(OS(C)(=O)=O)C1 + methyl formate (COC=O) -> COC(=O)C1CCCC(OS(C)(=O)=O)C1 + methane (C) | -0.398 |
| COC(=O)C1(Cl)CCCC(O[N+](=O)[O-])C1 + hydrogen chloride (Cl) -> COC(=O)C1CCCC(O[N+](=O)[O-])C1 + chlorine (ClCl) | 1.223 |
| methanol (CO) + O=C(O)C1CCCC(O[N+](=O)[O-])C1 -> COC(=O)C1CCCC(O[N+](=O)[O-])C1 + water (O) | -0.234 |
| COC(=O)C1CCCC(O)C1 + nitric acid (O[N+](=O)[O-]) -> COC(=O)C1CCCC(O[N+](=O)[O-])C1 + water (O) | -0.254 |
| COC(=O)C1CC(O[N+](=O)[O-])CCC1Cl + hydrogen chloride (Cl) -> COC(=O)C1CCCC(O[N+](=O)[O-])C1 + chlorine (ClCl) | 1.323 |
| CC1CCCC(O[N+](=O)[O-])C1 + methyl formate (COC=O) -> COC(=O)C1CCCC(O[N+](=O)[O-])C1 + methane (C) | -0.360 |
| COC(=O)C1CC(S)CC(Cl)C1 + hydrogen chloride (Cl) -> COC(=O)C1CCCC(S)C1 + chlorine (ClCl) | 1.355 |
| CC1CCCC(S)C1 + methyl formate (COC=O) -> COC(=O)C1CCCC(S)C1 + methane (C) | -0.368 |
| methanol (CO) + O=C(O)C1CCCC(S)C1 -> COC(=O)C1CCCC(S)C1 + water (O) | -0.216 |
| COC(=O)C1CC(S)CCC1Cl + hydrogen chloride (Cl) -> COC(=O)C1CCCC(S)C1 + chlorine (ClCl) | 1.344 |
| COC(=O)C1CCCC(N)C1 + 2 water (O) -> COC(=O)C1CCCC([N+](=O)[O-])C1 + 3 hydrogen ([H][H]) | 4.466 |
| O=C(OCCl)C1CCCC([N+](=O)[O-])C1 + hydrogen chloride (Cl) -> COC(=O)C1CCCC([N+](=O)[O-])C1 + chlorine (ClCl) | 1.140 |
| COC(=O)C1CCCC([N+](=O)[O-])C1Cl + hydrogen chloride (Cl) -> COC(=O)C1CCCC([N+](=O)[O-])C1 + chlorine (ClCl) | 1.261 |
| CC1CCCC([N+](=O)[O-])C1 + methyl formate (COC=O) -> COC(=O)C1CCCC([N+](=O)[O-])C1 + methane (C) | -0.346 |
| methanol (CO) + O=C(O)C1CCCC([N+](=O)[O-])C1 -> COC(=O)C1CCCC([N+](=O)[O-])C1 + water (O) | -0.224 |
| CC1CCCC(c2ccccc2)C1 + methyl formate (COC=O) -> COC(=O)C1CCCC(c2ccccc2)C1 + methane (C) | -0.379 |
| methanol (CO) + O=C(O)C1CCCC(c2ccccc2)C1 -> COC(=O)C1CCCC(c2ccccc2)C1 + water (O) | -0.213 |
| COC(=O)C1CCCC(c2ccccc2Cl)C1 + hydrogen chloride (Cl) -> COC(=O)C1CCCC(c2ccccc2)C1 + chlorine (ClCl) | 1.273 |
| COC(=O)C1(Cl)CCCC(c2ccccc2)C1 + hydrogen chloride (Cl) -> COC(=O)C1CCCC(c2ccccc2)C1 + chlorine (ClCl) | 1.277 |
| COC(=O)C1CCCC(c2ccc([N+](=O)[O-])cc2)C1 + water (O) -> COC(=O)C1CCCC(c2ccccc2)C1 + nitric acid (O[N+](=O)[O-]) | 1.349 |
| COC(=O)C1CCCC(c2ccc(Cl)cc2)C1 + hydrogen chloride (Cl) -> COC(=O)C1CCCC(c2ccccc2)C1 + chlorine (ClCl) | 1.280 |
| COC(=O)C1CCCC(Cl)(c2ccccc2)C1 + hydrogen chloride (Cl) -> COC(=O)C1CCCC(c2ccccc2)C1 + chlorine (ClCl) | 1.351 |
| COC(=O)C1CCCC(c2cccc([N+](=O)[O-])c2)C1 + water (O) -> COC(=O)C1CCCC(c2ccccc2)C1 + nitric acid (O[N+](=O)[O-]) | 1.346 |